Computed isomers (gas phase, 298.15 K)

**C7H10O4 (±0.9 kJ/mol)**

isomer: ΔH relative to the lowest isomer listed (kJ/mol)
- CO[C@H]1C[C@@H](C(C)=O)OC1=O: 0
- CO[C@H]1C[C@H](C(C)=O)OC1=O: 4

**C14H15N5O2S (±4 kJ/mol)**

- CC(=O)Nc1cnc(C(=O)[C@H](S)c2ccccc2)c(NN)n1: 0
- NCc1cncc(O[C@]2(C=O)CCc3cnnnc3SC2)c1: 273
- C#Cc1n[nH]nc1/N=C(/OCc1ccc[nH]1)[C@H]1SCC[C@H]1O: 286

**C4H5FO (±1.2 kJ/mol)**

- O=C(F)C1CC1: 0
- C=CC(=O)CF: 56
- C=C(F)[C@H]1CO1: 152
- C#CCOCF: 186
- COC1=C[C@H]1F: 249

**C12H14O (±1 kJ/mol)**

- CO/C=C/C=C/Cc1ccccc1: 0
- CO/C=C/C=C\Cc1ccccc1: 3
- CO/C=C\C=C\Cc1ccccc1: 6
- CO/C=C\C=C/Cc1ccccc1: 10

**C3H7N3O3 (±1.7 kJ/mol)**

- NC(=O)C[C@H](N)[N+](=O)[O-]: 0
- NCNC(=O)C[N+](=O)[O-]: 49
- CNC(=O)CN[N+](=O)[O-]: 98
- NC[C@H](C[N+](=O)[O-])N=O: 312

**C6H14N2S (±0.8 kJ/mol)**

- CSC/C=N/CN(C)C: 0
- CSC/C=N\CN(C)C: 15

**C9H12N2O2 (±2 kJ/mol)**

- COC(=O)c1cccc(N)c1CN: 0
- CNc1cc(CO)cc(C(N)=O)c1: 1
- CO[C@H](N)c1ccccc1C(N)=O: 3
- C=Cn1cc(CCOC(C)=O)cn1: 118
- CC(C)(C)[C@H](O)C#Cc1cnno1: 367

**C10H15N5O3S2 (±1.3 kJ/mol)**

- NN[C@]1(CSc2ccccn2)CS[C@H](NO)[C@H]1[N+](=O)[O-]: 0
- NN[C@]1(CSc2ccccn2)CS[C@@H](NO)[C@H]1[N+](=O)[O-]: 2
- NN[C@]1(CSc2ccccn2)CS[C@@H](NO)[C@@H]1[N+](=O)[O-]: 7
- NN[C@]1(CSc2ccccn2)CS[C@H](NO)[C@@H]1[N+](=O)[O-]: 15